Calculated effects of one substituent (gas phase, 298.15 K, machine-learned potential, ±0.5 kcal/mol):

Bond dissociation enthalpy

substituent	molecule	product	bond dissociation enthalpy (kcal/mol)
bromo	CC(=O)NCC(N)CBr	[CH2]NC(C)=O + N[CH]CBr	72.2
chloro	CC(=O)NCC(N)CCl	[CH2]NC(C)=O + N[CH]CCl	75.8
methylsulfonyl	CC(=O)NCC(N)CS(C)(=O)=O	[CH2]NC(C)=O + CS(=O)(=O)C[CH]N	75.8
acetoxy	CC(=O)NCC(N)COC(C)=O	[CH2]NC(C)=O + CC(=O)OC[CH]N	76.5
trifluoromethyl	CC(=O)NCC(N)CC(F)(F)F	[CH2]NC(C)=O + N[CH]CC(F)(F)F	76.8
fluoro	CC(=O)NCC(N)CF	[CH2]NC(C)=O + N[CH]CF	77.0
benzyl	CC(=O)NCC(N)CCc1ccccc1	[CH2]NC(C)=O + N[CH]CCc1ccccc1	78.0
methoxycarbonyl	COC(=O)CC(N)CNC(C)=O	COC(=O)C[CH]N + [CH2]NC(C)=O	78.2
ethyl	CCCC(N)CNC(C)=O	CCC[CH]N + [CH2]NC(C)=O	78.5
amino	CC(=O)NCC(N)CN	[CH2]NC(C)=O + N[CH]CN	78.5
phenyl	CC(=O)NCC(N)Cc1ccccc1	[CH2]NC(C)=O + N[CH]Cc1ccccc1	78.8
methyl	CCC(N)CNC(C)=O	CC[CH]N + [CH2]NC(C)=O	79.1

Proton affinity

substituent	molecule	product	proton affinity (kcal/mol)
cyano	N#CN1CCC(C2CC2)CC1	N#C[NH+]1CCC(C2CC2)CC1	197.0
bromo	BrN1CCC(C2CC2)CC1	Br[NH+]1CCC(C2CC2)CC1	218.8
hydroxy	ON1CCC(C2CC2)CC1	O[NH+]1CCC(C2CC2)CC1	220.8
methoxy	CON1CCC(C2CC2)CC1	CO[NH+]1CCC(C2CC2)CC1	224.1
acetoxy	CC(=O)ON1CCC(C2CC2)CC1	CC(=O)O[NH+]1CCC(C2CC2)CC1	227.7
acetamido	CC(=O)NN1CCC(C2CC2)CC1	CC(=O)N[NH+]1CCC(C2CC2)CC1	227.7
H	C1CC(C2CC2)CCN1	C1CC(C2CC2)CC[NH2+]1	229.1
hydroxymethyl	OCN1CCC(C2CC2)CC1	OC[NH+]1CCC(C2CC2)CC1	229.6
cyclopropyl	C1CC1C1CCN(C2CC2)CC1	C1CC1C1CC[NH+](C2CC2)CC1	232.7
benzyl	c1ccc(CN2CCC(C3CC3)CC2)cc1	c1ccc(C[NH+]2CCC(C3CC3)CC2)cc1	236.3
dimethylamino	CN(C)N1CCC(C2CC2)CC1	CN(C)[NH+]1CCC(C2CC2)CC1	238.0
ethyl	CCN1CCC(C2CC2)CC1	CC[NH+]1CCC(C2CC2)CC1	238.3

substituent	molecule	product	proton affinity (kcal/mol)
cyano	N#CC1CCN(C2CC2)C(=O)C1	N#CC1CCN(C2CC2)C(=[OH+])C1	217.8
chloro	O=C1CC(Cl)CCN1C1CC1	[OH+]=C1CC(Cl)CCN1C1CC1	219.3
fluoro	O=C1CC(F)CCN1C1CC1	[OH+]=C1CC(F)CCN1C1CC1	220.9
methylthio	CSC1CCN(C2CC2)C(=O)C1	CSC1CCN(C2CC2)C(=[OH+])C1	223.0
hydroxy	O=C1CC(O)CCN1C1CC1	OC1CCN(C2CC2)C(=[OH+])C1	224.1
ethyl	CCC1CCN(C2CC2)C(=O)C1	CCC1CCN(C2CC2)C(=[OH+])C1	224.3
methyl	CC1CCN(C2CC2)C(=O)C1	CC1CCN(C2CC2)C(=[OH+])C1	224.5
carboxy	O=C(O)C1CCN(C2CC2)C(=O)C1	O=C(O)C1CCN(C2CC2)C(=[OH+])C1	224.9
phenyl	O=C1CC(c2ccccc2)CCN1C1CC1	[OH+]=C1CC(c2ccccc2)CCN1C1CC1	225.0
benzyl	O=C1CC(Cc2ccccc2)CCN1C1CC1	[OH+]=C1CC(Cc2ccccc2)CCN1C1CC1	225.6
acetamido	CC(=O)NC1CCN(C2CC2)C(=O)C1	CC(=O)NC1CCN(C2CC2)C(=[OH+])C1	227.2
carbamoyl	NC(=O)C1CCN(C2CC2)C(=O)C1	NC(=O)C1CCN(C2CC2)C(=[OH+])C1	228.1